Calculated tautomeric equilibria (isolated molecules, 298.15 K, ±1.5 kJ/mol)

tautomer A: tautomer B; ΔH (A to B) (kJ/mol); ΔG (A to B) (kJ/mol); B at equilibrium (%)
- OC1=NC(C2CO2)C1: O=C1CC(C2CO2)N1; -63.4; -64.9; >99
- OC1=CC(C2CO2)N1: O=C1CC(C2CO2)N1; -132.8; -132.7; >99